Distorted molecules: computed positions (bohr) and forces (hartree/bohr, ±0.00018); atoms in the order of the SMILES, hydrogens last

C=C(C)C/C(=N/O)C(C)C:

Energy above the relaxed shape: 0.0091 hartree

atom	x (bohr)	y (bohr)	z (bohr)	Fx (hartree/bohr)	Fy (hartree/bohr)	Fz (hartree/bohr)
C1	-4.940	-0.616	-0.076	-0.0002	-0.0003	0.0002
C2	-2.750	-1.826	-0.382	-0.0001	-0.0001	-0.0002
C3	-2.002	-4.036	1.223	-0.0006	-0.0004	0.0004
C4	-0.903	-1.086	-2.430	-0.0005	0.0037	0.0025
C5	1.641	-0.322	-1.405	0.0166	0.0090	0.0010
N6	3.397	-1.950	-1.765	-0.0023	-0.0041	-0.0003
O7	5.705	-1.178	-0.680	0.0006	0.0005	-0.0009
C8	2.176	2.178	-0.029	-0.1105	-0.0315	0.0192
C9	0.249	4.218	-0.895	0.0171	0.0002	-0.0011
C10	1.749	1.699	2.849	0.0128	0.0041	-0.0074
H11	-5.463	0.962	-1.264	0.0001	0.0002	-0.0003
H12	-6.272	-1.191	1.364	0.0000	0.0001	0.0000
H13	-3.462	-4.482	2.601	0.0002	0.0001	-0.0004
H14	-1.670	-5.698	0.046	0.0000	0.0001	0.0001
H15	-0.240	-3.663	2.225	0.0003	0.0001	-0.0001
H16	-0.593	-2.705	-3.667	0.0008	-0.0002	0.0001
H17	-1.698	0.443	-3.558	0.0000	-0.0003	0.0001
H18	6.813	-2.521	-1.183	-0.0001	-0.0001	0.0002
H19	3.962	2.712	-0.364	0.0648	0.0198	-0.0119
H20	0.734	5.983	0.050	-0.0014	0.0015	-0.0007
H21	-1.712	3.782	-0.445	0.0033	-0.0042	0.0018
H22	0.399	4.527	-2.926	-0.0010	0.0014	-0.0002
H23	3.068	0.262	3.504	-0.0003	0.0000	0.0017
H24	2.135	3.449	3.867	-0.0001	-0.0005	0.0015
H25	-0.169	1.104	3.314	0.0005	0.0007	-0.0056

CC(C)CC(=O)N(C)COC(F)(F)F:

Energy above the relaxed shape: 0.0822 hartree

atom	x (bohr)	y (bohr)	z (bohr)	Fx (hartree/bohr)	Fy (hartree/bohr)	Fz (hartree/bohr)
C1	-2.271	0.217	5.546	-0.0180	0.0405	-0.1358
C2	-1.708	-1.818	3.352	0.0217	-0.0197	0.1074
C3	-3.567	-4.026	3.781	-0.0443	0.0306	-0.0436
C4	-1.550	-0.761	0.880	-0.0894	0.0024	-0.0888
C5	0.522	0.932	0.134	0.0389	-0.0266	0.1164
O6	2.206	1.132	1.832	-0.0229	0.0114	-0.0536
N7	0.496	2.149	-2.048	-0.0226	-0.0146	-0.0299
C8	-1.195	1.444	-4.113	-0.0353	0.0617	0.0283
C9	2.592	3.409	-2.651	0.0839	0.0472	-0.0541
O10	4.323	2.044	-4.759	-0.0315	0.0206	0.0408
C11	5.658	0.149	-3.835	-0.0057	-0.0036	-0.0319
F12	7.206	0.880	-1.896	-0.0195	-0.0273	-0.0244
F13	6.953	-0.671	-5.880	0.0152	-0.0042	0.0257
F14	4.115	-1.849	-3.210	0.0230	0.0162	0.0162
H15	-4.151	1.112	5.038	0.0124	-0.0167	0.0132
H16	-2.215	-0.538	7.239	0.0014	-0.0352	0.0839
H17	-1.023	1.817	5.276	0.0107	-0.0020	0.0085
H18	0.171	-2.680	3.835	-0.0111	0.0110	-0.0037
H19	-5.641	-3.416	3.236	0.0359	-0.0059	0.0152
H20	-3.217	-5.447	2.337	0.0051	-0.0114	0.0087
H21	-3.614	-4.680	5.721	0.0051	-0.0038	-0.0025
H22	-1.652	-2.347	-0.577	0.0028	0.0156	0.0134
H23	-3.561	0.254	0.495	0.0414	-0.0165	0.0047
H24	-3.111	1.326	-3.248	0.0123	0.0012	-0.0162
H25	-0.749	-0.195	-5.022	0.0177	-0.0480	-0.0187
H26	-1.088	2.987	-5.525	-0.0054	-0.0083	0.0100
H27	3.906	3.745	-1.061	-0.0154	-0.0024	-0.0083
H28	2.341	5.101	-3.889	-0.0064	-0.0119	0.0192